Geometry and vibrations (calculated, gas phase, Å, at the energy minimum):

**CC/C=C\C=C\CCO, C8H14O**

23
CC/C=C\C=C\CCO
H 2.7851 0.3878 1.7357
H -2.2349 2.5004 -2.4654
H 1.1742 -0.7661 3.2420
H -2.0819 -0.4618 -1.7549
C 1.2304 -1.0883 2.1997
H -1.4974 0.2680 -3.2546
C 2.0694 -2.3631 2.1159
O -2.9854 1.8009 -0.6639
C -1.6515 0.4426 -2.1870
H 1.6583 -3.1464 2.7509
C 0.0802 0.1915 -0.3866
H 0.2517 1.5449 -1.9746
C 1.8288 0.0147 1.3843
H 2.1013 -2.7325 1.0918
H -3.5778 1.3559 -2.5324
H 0.2098 -1.2986 1.8840
H 1.9017 1.3365 -0.2274
H -2.1635 1.8719 -0.1703
C 1.3305 0.5543 0.2606
C -2.6459 1.5874 -2.0212
H 3.0947 -2.1744 2.4335
H -0.5256 -0.5882 0.0610
C -0.3521 0.7627 -1.5212

Frequencies (harmonic, cm-1): 31, 32, 81, 122, 156, 186, 237, 261, 310, 344, 388, 436, 480, 542, 605, 759, 801, 843, 881, 883, 924, 976, 1000, 1017, 1034, 1074, 1094, 1097, 1122, 1179, 1211, 1227, 1268, 1298, 1311, 1330, 1350, 1360, 1381, 1412, 1430, 1450, 1480, 1497, 1506, 1515, 1520, 1662, 1710, 3004, 3035, 3038, 3040, 3091, 3093, 3108, 3118, 3121, 3127, 3138, 3157, 3164, 3802
Zero-point energy: 5.570 eV
Entropy at 298.15 K (vibrations below 60 cm^-1 counted as 60): 430.6 J/(mol K)
Rotational constants (GHz): 3.592, 0.550, 0.539

**NN[C@@H]1C[C@@H](C#Cc2cnccc2S(N)(=O)=O)CCS1, C12H16N4O2S2**

36
NN[C@@H]1C[C@@H](C#Cc2cnccc2S(N)(=O)=O)CCS1
C -2.3014 -2.4799 -0.2204
H -4.2992 -2.5485 0.0599
C -1.1540 -1.5002 -0.0261
H -2.2924 0.2878 -0.3527
H 0.9430 -0.2054 1.7084
H -4.0610 -1.2205 2.1302
C -1.5312 -0.3358 -2.2600
O 2.8060 -0.9395 -0.0391
H -3.6548 -0.7387 -2.2287
H 5.0043 4.2951 0.6594
C -1.3760 -0.1622 -0.7435
O 4.2761 -0.3545 1.8855
N 3.0922 4.2318 -0.0946
H -2.0174 -3.4399 0.2288
H -1.0608 -1.3218 1.0463
S -2.5967 -2.8752 -1.9560
C 4.1759 2.3250 0.8827
C 2.0227 3.4716 -0.3128
N -3.4256 -1.9252 1.7858
S 3.0885 -0.1686 1.1217
H 1.9675 0.0864 3.0303
H -1.6442 0.6474 -2.7210
C 3.0566 1.5439 0.6453
H -0.6238 -0.7895 -2.6623
N -3.5353 -1.9534 0.3601
N 1.8400 -0.3800 2.1440
H -2.8329 -1.3099 -3.6830
H -3.6945 -2.8156 2.1907
H -0.2268 -1.9534 -0.3792
C -0.2501 0.7233 -0.4515
C 4.1459 3.6590 0.4916
H 5.0434 1.8953 1.3607
C -2.7382 -1.1918 -2.6048
C 0.7446 1.3787 -0.2383
C 1.9354 2.1159 0.0286
H 1.1740 3.9479 -0.7862

Frequencies (harmonic, cm-1): 4, 24, 35, 65, 79, 92, 108, 121, 153, 182, 196, 224, 257, 273, 285, 294, 305, 313, 332, 364, 374, 417, 445, 454, 465, 475, 493, 523, 548, 566, 578, 590, 631, 648, 687, 723, 751, 760, 786, 815, 831, 860, 870, 889, 938, 951, 955, 984, 1001, 1017, 1032, 1066, 1084, 1086, 1098, 1115, 1130, 1162, 1181, 1202, 1213, 1216, 1245, 1260, 1267, 1274, 1302, 1313, 1328, 1333, 1341, 1360, 1383, 1405, 1425, 1434, 1472, 1475, 1482, 1490, 1504, 1586, 1589, 1618, 1672, 2289, 2988, 3038, 3043, 3050, 3060, 3091, 3102, 3118, 3182, 3187, 3222, 3459, 3484, 3511, 3585, 3638
Zero-point energy: 7.744 eV
Entropy at 298.15 K (vibrations below 60 cm^-1 counted as 60): 597.6 J/(mol K)
Rotational constants (GHz): 0.546, 0.141, 0.128

**O=C(CC1CCC1)OO[N+](=O)[O-], C6H9NO5**

21
O=C(CC1CCC1)OO[N+](=O)[O-]
C -0.8162 -0.1418 -0.2478
H -2.8918 -0.8411 -0.8359
C -2.3535 -0.2132 -0.1298
H -2.8581 -0.3685 2.0740
H -0.4217 -1.0893 -0.6172
O 4.6902 -0.7803 0.0063
H -2.1222 -1.8087 1.3487
O 3.2826 0.1588 -1.3905
N 3.5250 -0.7314 -0.2228
H -0.6333 1.9589 -0.7005
C -0.7462 -0.1076 1.2945
H 0.0642 -0.6465 1.7785
C -2.1634 -0.7216 1.3166
C 1.2641 1.0749 -0.7653
O 1.8413 1.6828 0.0777
H -0.7550 0.9215 1.6547
H -2.7844 0.7887 -0.1385
H -0.3887 0.8910 -2.1010
O 1.9020 0.1960 -1.6457
C -0.2077 1.0140 -1.0336
O 2.5726 -1.2367 0.2776

Frequencies (harmonic, cm-1): 34, 45, 58, 88, 114, 137, 164, 298, 328, 342, 384, 414, 504, 581, 628, 712, 728, 760, 779, 807, 813, 836, 905, 923, 938, 966, 973, 984, 1062, 1076, 1124, 1183, 1204, 1235, 1260, 1264, 1273, 1282, 1295, 1328, 1336, 1390, 1481, 1485, 1493, 1519, 1782, 1865, 3056, 3060, 3067, 3072, 3074, 3120, 3127, 3130, 3140
Zero-point energy: 4.341 eV
Entropy at 298.15 K (vibrations below 60 cm^-1 counted as 60): 452.5 J/(mol K)
Rotational constants (GHz): 1.965, 0.526, 0.472

**O=C1N[C@@H]([N+](=O)[O-])[C@@H]1[C@H]1CO1, C5H6N2O4**

17
O=C1N[C@@H]([N+](=O)[O-])[C@@H]1[C@H]1CO1
C -1.3883 -0.0994 0.5561
H -2.0730 -0.8933 0.2802
N 1.2148 -1.5282 -1.6178
H -0.1458 0.0322 -1.8423
O 2.4219 -1.5643 -1.7606
H -2.8277 0.8355 1.9283
C 1.0644 0.7312 0.6614
H 0.3423 -1.3538 0.8156
O 0.4282 -2.4290 -1.8635
O 1.3471 1.3936 1.6163
N 1.5065 0.7204 -0.6408
H 2.1681 1.2922 -1.1379
H -1.0882 1.4279 2.1091
C -1.8301 0.9092 1.5177
C 0.5826 -0.2658 -1.0930
O -1.7844 1.1969 0.1120
C 0.0615 -0.4053 0.3593

Frequencies (harmonic, cm-1): 31, 64, 80, 129, 174, 202, 310, 378, 399, 442, 494, 550, 670, 724, 749, 780, 819, 886, 911, 968, 973, 1046, 1076, 1099, 1110, 1160, 1180, 1183, 1199, 1278, 1285, 1355, 1368, 1392, 1409, 1438, 1533, 1622, 1880, 3103, 3127, 3130, 3145, 3231, 3637
Zero-point energy: 3.330 eV
Entropy at 298.15 K (vibrations below 60 cm^-1 counted as 60): 414.7 J/(mol K)
Rotational constants (GHz): 2.003, 0.844, 0.661

**O=C1N[C@@H]([N+](=O)[O-])[C@H]1[C@@H]1CO1, C5H6N2O4**

17
O=C1N[C@@H]([N+](=O)[O-])[C@H]1[C@@H]1CO1
C 0.8571 0.9253 1.9601
O 0.3652 -0.3974 1.7062
C 1.1970 0.3346 -0.9723
O -2.3231 -1.2772 0.1973
H 0.6925 1.2785 2.9689
O 2.3323 0.6928 -0.8627
C -0.3035 0.7053 1.0974
C -0.7265 -0.4109 -1.2229
C -0.1666 0.7770 -0.3908
H -1.2948 0.8956 1.4902
H 1.8143 1.1454 1.5078
H -0.4946 1.7420 -0.7731
N 0.5884 -0.6469 -1.7224
H -1.5060 -0.1969 -1.9488
N -1.2852 -1.5384 -0.3900
O -0.7068 -2.6064 -0.4003
H 0.9603 -1.4225 -2.2447

Frequencies (harmonic, cm-1): 69, 75, 89, 136, 170, 236, 320, 368, 414, 435, 519, 570, 625, 727, 735, 789, 832, 860, 916, 954, 966, 1031, 1075, 1105, 1112, 1165, 1178, 1181, 1198, 1279, 1309, 1346, 1370, 1384, 1406, 1435, 1531, 1627, 1880, 3107, 3126, 3128, 3157, 3230, 3633
Zero-point energy: 3.335 eV
Entropy at 298.15 K (vibrations below 60 cm^-1 counted as 60): 408.2 J/(mol K)
Rotational constants (GHz): 1.656, 1.148, 0.843

**O=C1N[C@@H]([N+](=O)[O-])[C@H]1[C@H]1CO1, C5H6N2O4**

17
O=C1N[C@@H]([N+](=O)[O-])[C@H]1[C@H]1CO1
O 0.2270 0.0825 2.6780
H -0.2407 1.6669 0.1470
N 1.4102 -0.9366 -1.2359
C -2.5275 0.2784 0.0357
O 1.4533 -2.0253 -0.6898
N 1.8607 0.0739 0.9687
H 2.7261 -0.3052 1.3158
H -3.3296 -0.4408 0.1259
C 1.4110 0.3003 -0.3650
H -2.6496 1.2061 0.5796
O -1.9781 0.4128 -1.2775
C 0.6192 0.2095 1.5580
H 1.9101 1.0618 -0.9535
C -0.0072 0.6054 0.2005
H -1.0266 -1.2619 -0.3900
C -1.1792 -0.1959 -0.2643
O 1.3210 -0.7318 -2.4332

Frequencies (harmonic, cm-1): 47, 48, 58, 131, 146, 260, 322, 326, 409, 425, 482, 552, 662, 699, 740, 822, 844, 866, 911, 950, 958, 1032, 1080, 1100, 1157, 1161, 1171, 1181, 1207, 1274, 1292, 1303, 1351, 1380, 1401, 1464, 1537, 1628, 1887, 3113, 3121, 3150, 3157, 3220, 3628
Zero-point energy: 3.326 eV
Entropy at 298.15 K (vibrations below 60 cm^-1 counted as 60): 417.9 J/(mol K)
Rotational constants (GHz): 1.350, 1.158, 0.727